A relaxed molecule, computed positions (Å). Atoms in the order of the SMILES, hydrogens last

Positions:
C1 1.246 0.087 2.802
S2 0.760 -1.003 1.502
O3 1.927 -1.687 1.023
O4 -0.378 -1.760 1.949
C5 0.180 0.101 0.210
N6 -0.921 0.863 0.769
C7 -0.103 -0.734 -1.040
C8 -0.193 0.115 -2.300
N9 -1.291 1.084 -2.225
H10 1.535 -0.557 3.628
H11 0.399 0.712 3.066
H12 2.091 0.680 2.466
H13 1.019 0.775 0.016
H14 -1.284 1.455 0.030
H15 -1.661 0.219 1.029
H16 0.696 -1.465 -1.174
H17 -1.031 -1.290 -0.886
H18 -0.271 -0.553 -3.163
H19 0.735 0.678 -2.415
H20 -2.178 0.595 -2.251
H21 -1.277 1.689 -3.035

Bonds of each atom but hydrogen, with their lengths:
C1: S2 1.765, H10 1.087, H11 1.085, H12 1.086
S2: C1 1.765, O3 1.435, O4 1.438, C5 1.796
O3: S2 1.435
O4: S2 1.438
C5: S2 1.796, N6 1.451, C7 1.530, H13 1.094
N6: C5 1.451, H14 1.014, H15 1.015
C7: C5 1.530, C8 1.522, H16 1.091, H17 1.093
C8: C7 1.522, N9 1.466, H18 1.094, H19 1.092
N9: C8 1.466, H20 1.013, H21 1.011

Double bonds: S2=O3, S2=O4

SMILES: CS(=O)(=O)[C@H](N)CCN